# Bond dissociation enthalpy by substituent (computed, gas phase, 298.15 K, machine-learned potential, ±2 kJ/mol)

| substituent | molecule | product | bond dissociation enthalpy (kJ/mol) |
| --- | --- | --- | --- |
| ethyl | C=Cc1ccc(CC)o1 | C=Cc1c[c]c(CC)o1 + [H] | 501.2 |
| methyl | C=Cc1ccc(C)o1 | C=Cc1c[c]c(C)o1 + [H] | 501.3 |
| aminomethyl | C=Cc1ccc(CN)o1 | C=Cc1c[c]c(CN)o1 + [H] | 501.3 |
| carbamoyl | C=Cc1ccc(C(N)=O)o1 | C=Cc1c[c]c(C(N)=O)o1 + [H] | 507.7 |
| mercapto | C=Cc1ccc(S)o1 | C=Cc1c[c]c(S)o1 + [H] | 511.0 |

| substituent | molecule | product | bond dissociation enthalpy (kJ/mol) |
| --- | --- | --- | --- |
| isopropyl | CC(C)c1cccc(-c2ccccc2)n1 | CC(C)c1cc[c]c(-c2ccccc2)n1 + [H] | 468.3 |
| cyclopropyl | c1ccc(-c2cccc(C3CC3)n2)cc1 | [c]1ccc(C2CC2)nc1-c1ccccc1 + [H] | 469.2 |
| phenyl | c1ccc(-c2cccc(-c3ccccc3)n2)cc1 | [c]1ccc(-c2ccccc2)nc1-c1ccccc1 + [H] | 469.3 |
| carboxy | O=C(O)c1cccc(-c2ccccc2)n1 | O=C(O)c1cc[c]c(-c2ccccc2)n1 + [H] | 472.3 |
| methoxy | COc1cccc(-c2ccccc2)n1 | COc1cc[c]c(-c2ccccc2)n1 + [H] | 473.5 |